Distorted molecules: calculated positions (Å) and forces (kcal/mol/Å, ±0.2); atoms in the order of the SMILES, hydrogens last

**C=C(C)CC(=N)c1ccc(OC)cc1**

Energy above the relaxed shape: 74.1 kcal/mol

29
positions, forces
C -3.256 -1.804 -2.442 -7.8 50.7 9.6
C -2.975 -0.780 -1.617 85.5 -105.7 3.1
C -3.729 0.369 -1.456 -34.6 108.2 55.4
C -1.714 -0.945 -0.767 -35.2 110.5 41.4
C -0.571 0.022 -1.236 14.3 -51.5 54.1
N -0.461 0.454 -2.408 -5.2 16.0 -21.5
C 0.602 0.202 -0.235 -30.7 58.8 -131.1
C 1.611 1.079 -0.659 -17.6 -6.4 -7.7
C 2.643 1.280 0.227 70.9 101.1 -117.5
C 2.724 0.671 1.379 16.4 -25.3 165.4
O 3.820 1.089 2.319 -64.2 15.5 -116.1
C 3.779 0.485 3.527 240.0 -87.3 -100.4
C 1.648 -0.143 1.875 58.1 31.0 -47.3
C 0.666 -0.359 0.940 -65.2 -97.1 108.4
H -2.584 -2.586 -2.598 16.5 -28.8 -0.9
H -4.091 -1.673 -3.072 -20.9 -8.0 -17.3
H -3.158 1.349 -1.586 -6.0 -30.3 6.6
H -4.169 0.458 -0.375 11.5 -4.6 -45.2
H -4.465 0.433 -2.210 -30.6 0.6 -10.5
H -2.012 -0.573 0.323 14.2 -18.7 -45.5
H -1.348 -1.901 -0.656 15.6 -50.0 -1.6
H -1.297 0.189 -2.934 3.6 1.3 -2.9
H 1.505 1.557 -1.655 7.3 -7.8 22.7
H 3.502 2.049 -0.132 -45.3 -45.2 27.9
H 4.786 0.837 3.923 -30.4 -9.7 8.6
H 3.092 0.743 4.078 -169.1 49.2 131.0
H 3.996 -0.595 3.321 -21.9 9.0 23.5
H 1.726 -0.637 2.798 -4.8 -10.8 21.4
H -0.173 -1.109 1.256 35.6 35.2 -13.5

**C#CCCSSCN(C)C**

Energy above the relaxed shape: 168.1 kcal/mol

23
positions, forces
C -3.988 1.202 3.072 0.3 10.1 -15.9
C -3.012 0.495 2.889 14.2 -35.9 -6.4
C -1.943 -0.573 2.657 77.6 71.2 -48.2
C -1.652 -1.028 1.062 -185.6 -28.8 200.1
S -1.414 -0.007 -0.028 41.1 165.6 -174.8
S 0.414 0.640 0.474 35.9 24.4 -8.1
C 1.525 -0.472 -0.458 60.7 -59.7 -1.3
N 2.106 -0.138 -1.868 54.3 -68.0 200.4
C 1.081 -0.005 -2.669 -93.6 93.2 -118.6
C 3.056 0.904 -1.794 -90.5 -36.4 377.4
H -4.810 1.931 3.001 23.1 -21.2 8.3
H -0.803 -0.181 2.948 -71.7 -15.3 -8.7
H -2.054 -1.487 3.140 -17.0 -29.1 28.6
H -1.217 -1.868 1.066 105.5 -138.2 10.7
H -2.618 -1.456 0.732 -11.7 6.9 6.1
H 2.512 -0.787 0.275 -67.8 20.0 -45.4
H 0.832 -1.356 -0.680 30.2 18.6 13.6
H 1.607 0.332 -3.539 -12.8 -7.7 -43.6
H 0.260 -0.702 -2.904 27.9 -17.6 14.0
H 0.500 0.941 -2.502 -2.1 -3.5 12.7
H 3.176 1.192 -2.592 74.7 125.9 -333.6
H 3.931 0.772 -1.095 -24.0 -8.9 -27.8
H 2.450 2.077 -1.152 31.2 -65.5 -39.5

**C#CCC(=C=O)CC(C)(C)C**

Energy above the relaxed shape: 31.0 kcal/mol

25
positions, forces
C -2.934 -2.554 -0.905 -115.6 -73.3 -152.1
C -2.329 -2.143 -0.041 134.3 78.4 181.3
C -1.438 -1.613 1.047 -22.4 -1.4 1.4
C -1.212 -0.123 0.829 -16.5 9.2 38.4
C -1.645 0.755 1.711 -4.0 -18.3 35.7
O -1.974 1.420 2.621 0.8 1.7 -18.9
C -0.599 0.438 -0.367 39.2 18.3 -20.9
C 0.957 0.648 -0.319 -1.5 38.3 -35.8
C 1.327 1.854 0.618 31.7 -151.5 24.8
C 1.407 1.091 -1.737 -15.7 15.7 -8.2
C 1.700 -0.605 0.005 -49.9 14.1 78.1
H -3.585 -2.934 -1.639 -2.1 -2.5 -7.7
H -0.471 -2.111 1.004 -0.7 -3.8 -1.9
H -1.866 -1.840 2.071 8.2 9.1 -28.5
H -0.989 1.446 -0.585 -5.0 -13.4 -5.1
H -0.834 -0.271 -1.145 -1.5 3.1 -19.5
H 1.039 1.505 1.597 -0.7 4.9 16.4
H 2.388 1.924 0.616 18.1 14.9 -2.1
H 0.810 2.652 0.406 -54.5 103.4 -32.3
H 1.269 0.303 -2.458 -9.7 -10.8 -7.2
H 2.487 1.296 -1.826 -9.0 7.7 10.7
H 0.793 1.973 -2.097 20.1 -18.6 9.1
H 1.455 -1.422 -0.576 -18.8 -37.3 -32.1
H 2.706 -0.486 -0.045 71.2 13.2 -5.4
H 1.483 -0.862 1.077 4.0 -1.0 -17.9

**Cc1ccc(CCc2ccco2)cc1**

Energy above the relaxed shape: 7.4 kcal/mol

28
positions, forces
C -0.193 -3.794 1.532 -0.1 0.8 -0.1
C 0.268 -2.420 1.133 0.3 -1.0 0.0
C 1.450 -2.243 0.415 0.0 0.9 -0.1
C 1.897 -0.970 0.078 0.3 -0.5 -0.2
C 1.177 0.164 0.446 -0.4 -0.5 0.4
C 1.633 1.536 0.036 -0.3 0.1 0.2
C 1.053 1.961 -1.325 0.4 0.0 -0.3
C -0.429 2.005 -1.320 -9.7 -3.6 -3.1
C -1.391 1.262 -1.923 -32.3 -0.1 1.3
C -2.728 1.729 -1.464 158.6 65.5 50.2
C -2.353 2.760 -0.586 -24.7 -29.7 -24.9
O -1.004 2.929 -0.495 -13.3 -4.1 -2.7
C -0.011 -0.013 1.154 0.2 -0.4 0.1
C -0.457 -1.286 1.493 0.2 1.1 -0.3
H -1.268 -3.813 1.703 0.0 0.0 0.0
H 0.044 -4.527 0.763 0.1 -0.3 -0.4
H 0.295 -4.114 2.453 0.0 -0.1 0.3
H 2.027 -3.109 0.119 0.2 -0.2 0.0
H 2.821 -0.858 -0.477 -0.2 -0.1 0.2
H 1.332 2.266 0.788 0.1 0.0 -0.2
H 2.721 1.562 -0.027 0.1 0.1 -0.1
H 1.367 1.257 -2.095 0.0 -0.2 0.0
H 1.450 2.944 -1.592 -0.3 -0.5 -0.1
H -1.221 0.453 -2.610 2.6 -0.6 -0.6
H -3.633 1.411 -1.704 -82.6 -28.8 -21.7
H -2.952 3.428 0.004 1.4 2.1 1.8
H -0.595 0.854 1.438 -0.2 0.2 0.1
H -1.382 -1.398 2.042 -0.3 -0.1 0.2

**CP(C)CCC=O**

Energy above the relaxed shape: 19.0 kcal/mol

18
positions, forces
C 2.172 -0.998 -0.639 -32.7 -28.9 11.6
P 0.312 -1.012 -0.757 23.8 -18.6 -52.1
C 0.182 0.378 -2.004 55.6 -99.1 -51.3
C -0.059 -0.180 0.742 -2.2 100.2 -7.7
C -1.524 0.160 0.862 -10.1 -42.9 33.9
C -1.938 0.834 2.133 17.0 8.6 8.3
O -1.155 1.215 2.980 -9.7 -5.7 -5.8
H 2.616 -1.383 -1.527 6.0 -0.4 -19.9
H 2.519 -0.035 -0.386 12.7 25.1 5.0
H 2.427 -1.716 0.131 4.3 0.5 8.6
H 0.773 1.157 -1.702 27.3 51.8 16.8
H 0.656 -0.035 -3.045 -25.3 19.9 57.2
H -0.791 0.591 -2.210 -61.6 22.1 -11.2
H 0.480 0.854 0.759 -11.9 -39.2 3.7
H 0.272 -0.717 1.568 13.0 -23.3 35.0
H -2.156 -0.736 0.748 3.5 -1.9 6.7
H -1.917 0.747 0.100 -7.5 33.2 -39.6
H -3.016 1.028 2.242 -2.2 -1.2 0.8

**CC(=O)CCC(=O)O[C@@H](C)CCl**

Energy above the relaxed shape: 16.3 kcal/mol

25
positions, forces
C 4.059 -0.193 -0.573 -0.7 0.0 0.1
C 2.637 -0.652 -0.743 0.6 -0.5 1.0
O 1.999 -0.423 -1.746 -0.4 0.1 -0.7
C 2.036 -1.424 0.415 -0.1 0.8 -0.3
C 0.533 -1.553 0.286 0.3 -0.7 0.0
C -0.130 -0.203 0.368 -3.1 0.2 -1.2
O 0.390 0.794 0.800 1.0 0.8 0.3
O -1.394 -0.255 -0.085 3.8 -2.0 -3.3
C -2.125 0.990 -0.092 6.1 -14.3 0.6
C -3.206 0.837 -1.134 -0.2 1.1 0.9
C -2.655 1.207 1.314 62.4 -122.2 -8.0
Cl -3.373 2.597 1.422 -83.7 162.0 13.2
H 4.690 -1.016 -0.238 0.2 -0.3 0.2
H 4.087 0.573 0.203 0.1 0.2 0.0
H 4.435 0.216 -1.504 0.1 0.0 -0.2
H 2.506 -2.410 0.433 0.1 -0.2 0.1
H 2.309 -0.927 1.346 -0.1 -0.2 -0.2
H 0.125 -2.169 1.089 -0.1 -0.1 0.0
H 0.252 -2.016 -0.657 0.2 0.3 0.5
H -1.435 1.793 -0.342 0.1 1.1 0.7
H -3.856 0.001 -0.881 -0.1 -0.5 0.0
H -2.759 0.651 -2.107 0.0 0.2 -0.1
H -3.804 1.744 -1.186 0.1 -0.4 -0.6
H -1.841 1.212 2.029 6.3 -13.2 -1.5
H -3.383 0.441 1.571 7.2 -12.4 -1.2